Vibrations of N#C[C@@H](Cc1ccncc1)c1ccco1, C12H10N2O (computed, gas phase, harmonic):

Harmonic vibrations (cm^-1): 26, 50, 58, 76, 116, 144, 169, 255, 326, 342, 384, 403, 470, 500, 519, 607, 632, 666, 678, 740, 752, 767, 804, 832, 853, 885, 886, 897, 908, 939, 980, 1002, 1004, 1009, 1025, 1042, 1093, 1102, 1110, 1165, 1202, 1222, 1240, 1247, 1251, 1264, 1276, 1354, 1375, 1379, 1430, 1448, 1493, 1533, 1548, 1612, 1644, 1650, 2300, 3051, 3066, 3120, 3171, 3175, 3189, 3195, 3262, 3272, 3295
Zero-point energy: 122.2 kcal/mol
Entropy at 298.15 K (vibrations below 60 cm^-1 counted as 60): 469.1 J/(mol K)
Rotational constants (GHz): 0.881, 0.536, 0.416